Computed isomers (isolated molecules, 298.15 K)

C6H9NO2 (±0.8 kJ/mol):

| isomer | ΔH relative to the lowest isomer listed (kJ/mol) |
| --- | --- |
| CC(=O)C/C=N/C(C)=O | 0 |
| CC(=O)C/C=N\C(C)=O | 3 |

C15H21N3O4S2 (±1.4 kJ/mol):

| isomer | ΔH relative to the lowest isomer listed (kJ/mol) |
| --- | --- |
| C[C@@H]1CN[C@H]2[C@@H](C#N)CN[C@@]2(OCc2ccco2)S[C@@H]1S(C)(=O)=O | 0 |
| C[C@@H]1CN[C@@H]2[C@H](C#N)CN[C@@]2(OCc2ccco2)S[C@H]1S(C)(=O)=O | 4 |
| C[C@@H]1CN[C@@H]2[C@@H](C#N)CN[C@@]2(OCc2ccco2)S[C@H]1S(C)(=O)=O | 10 |
| C[C@@H]1CN[C@@H]2[C@@H](C#N)CN[C@]2(OCc2ccco2)S[C@H]1S(C)(=O)=O | 14 |

C10H17N (±2 kJ/mol):

| isomer | ΔH relative to the lowest isomer listed (kJ/mol) |
| --- | --- |
| C=C[C@@H]1CCC[C@H](C2CC2)N1 | 0 |
| C#C[C@@H]1CCC[C@@H](C(C)C)N1 | 25 |